Relaxed molecules, computed positions (Å). Atoms in no particular order

atom x y z
C1 0.316 -0.596 0.027
C2 -1.828 -1.199 -1.037
C3 -0.933 -0.279 -0.626
H4 0.589 -1.643 0.092
H5 1.801 3.625 1.115
C6 1.039 1.727 0.575
C7 1.950 2.556 1.105
H8 -2.725 -0.876 -1.547
H9 2.107 -0.102 0.994
H10 -2.566 -3.085 -0.946
H11 0.138 2.147 0.150
H12 -1.178 0.754 -0.819
N13 -1.700 -2.576 -0.940
H14 2.864 2.175 1.542
H15 -1.071 -2.911 -0.231
C16 1.198 0.287 0.548

Bonds of each atom but hydrogen, with their lengths:
C1: C3 1.445, H4 1.084, C16 1.352
C2: C3 1.348, H8 1.081, N13 1.386
C3: C1 1.445, C2 1.348, H12 1.079
C6: C7 1.341, H11 1.081, C16 1.449
C7: H5 1.079, C6 1.341, H14 1.082
N13: C2 1.386, H10 1.005, H15 1.005
C16: C1 1.352, C6 1.449, H9 1.085

Double bonds: C1=C16, C2=C3, C6=C7

SMILES: C=C/C=C\C=C/N

Atoms in the order of the SMILES: C7, C6, C16, C1, C3, C2, N13

---

atom x y z
C1 1.735 0.982 3.127
O2 -0.347 0.973 0.827
H3 -0.638 2.127 -1.199
H4 2.011 -1.008 0.442
H5 2.554 1.630 2.816
H6 -0.267 -0.806 2.609
C7 -1.240 0.324 -2.195
C8 -3.120 -1.267 -2.320
H9 0.791 1.526 3.011
C10 0.747 -1.189 2.763
C11 -2.480 -1.132 -3.519
H12 1.873 0.747 4.182
H13 0.875 -1.423 3.819
H14 -0.759 0.042 -4.276
O15 0.872 0.727 -1.047
H16 0.861 -2.115 2.198
C17 1.859 -0.049 0.942
C18 -0.211 1.323 -1.793
C19 0.660 0.606 0.276
H20 -3.964 -1.894 -2.088
S21 -2.420 -0.289 -1.104
H22 2.731 0.564 0.705
H23 -2.768 -1.661 -4.413
N24 1.783 -0.252 2.364
H25 0.260 1.730 -2.683
C26 -1.398 -0.216 -3.444

Bonds of each atom but hydrogen, with their lengths:
C1: H5 1.090, H9 1.096, H12 1.090, N24 1.452
O2: C19 1.205
C7: C18 1.489, S21 1.720, C26 1.370
C8: C11 1.366, H20 1.077, S21 1.710
C10: H6 1.095, H13 1.089, H16 1.091, N24 1.453
C11: C8 1.366, H23 1.078, C26 1.420
O15: C18 1.444, C19 1.345
C17: H4 1.092, C19 1.520, H22 1.092, N24 1.438
C18: H3 1.087, C7 1.489, O15 1.444, H25 1.086
C19: O2 1.205, O15 1.345, C17 1.520
S21: C7 1.720, C8 1.710
N24: C1 1.452, C10 1.453, C17 1.438
C26: C7 1.370, C11 1.420, H14 1.080

Double bond: O2=C19
Aromatic bonds: C7:S21, C7:C26, C8:C11, C8:S21, C11:C26

SMILES: CN(C)CC(=O)OCc1cccs1

Atoms in the order of the SMILES: C1, N24, C10, C17, C19, O2, O15, C18, C7, C26, C11, C8, S21

---

atom x y z
H1 -1.810 0.018 -3.108
H2 2.594 0.500 1.446
H3 -0.212 -0.562 -2.595
H4 -0.682 1.136 -2.317
C5 -1.033 0.108 -2.353
C6 0.678 -0.200 2.216
C7 -0.405 -0.152 0.252
S8 -1.790 -0.356 -0.793
C9 1.567 0.234 1.270
H10 -1.356 -0.762 2.032
N11 -0.521 -0.433 1.587
H12 1.295 0.563 -0.930
C13 0.886 0.267 0.019
H14 0.789 -0.362 3.273

Bonds of each atom but hydrogen, with their lengths:
C5: H1 1.087, H3 1.087, H4 1.087, S8 1.795
C6: C9 1.369, N11 1.374, H14 1.075
C7: S8 1.747, N11 1.369, C13 1.377
S8: C5 1.795, C7 1.747
C9: H2 1.075, C6 1.369, C13 1.425
N11: C6 1.374, C7 1.369, H10 1.002
C13: C7 1.377, C9 1.425, H12 1.075

Aromatic bonds: C6:C9, C6:N11, C7:N11, C7:C13, C9:C13

SMILES: CSc1ccc[nH]1

Atoms in the order of the SMILES: C5, S8, C7, C13, C9, C6, N11